Conformers of COc1ccc(C/N=C/CC(C)=O)cc1 (computed, isolated molecules, atoms numbered as in the SMILES, hydrogens last, machine-learned potential, ±0.1 kcal/mol)

conformer: shape | energy above the lowest (kcal/mol)
1: C1-O2-C3-C4 1°; C5-C6-C7-N8 -115°; C6-C7-N8-C9 -110°; N8-C9-C10-C11 -98°; C9-C10-C11-C12 85° | 0.00
2: C1-O2-C3-C4 -178°; C5-C6-C7-N8 85°; C6-C7-N8-C9 113°; N8-C9-C10-C11 102°; C9-C10-C11-C12 -83° | 0.00
3: C1-O2-C3-C4 0°; C5-C6-C7-N8 -124°; C6-C7-N8-C9 -109°; N8-C9-C10-C11 -112°; C9-C10-C11-C12 170° | 0.14
4: C1-O2-C3-C4 179°; C5-C6-C7-N8 -58°; C6-C7-N8-C9 110°; N8-C9-C10-C11 118°; C9-C10-C11-C12 -169° | 0.18
5: C1-O2-C3-C4 -180°; C5-C6-C7-N8 -94°; C6-C7-N8-C9 -112°; N8-C9-C10-C11 -121°; C9-C10-C11-C12 167° | 0.47